## Calculated vibrations of NN[C@@]12CCC[C@@H]1CNCC[C@H](Br)N2, C9H19BrN4 (gas phase, harmonic)

Harmonic vibrations (cm^-1): 29, 95, 110, 150, 161, 180, 194, 237, 246, 262, 284, 300, 346, 367, 394, 419, 436, 458, 478, 506, 564, 641, 667, 682, 751, 771, 814, 834, 858, 877, 905, 920, 928, 947, 956, 1006, 1021, 1034, 1049, 1072, 1092, 1121, 1142, 1157, 1177, 1187, 1196, 1215, 1223, 1241, 1266, 1282, 1291, 1317, 1323, 1333, 1343, 1353, 1358, 1372, 1378, 1390, 1402, 1421, 1482, 1483, 1487, 1497, 1502, 1504, 1505, 1513, 1546, 1693, 2964, 3005, 3023, 3034, 3044, 3045, 3047, 3053, 3082, 3092, 3109, 3113, 3118, 3135, 3447, 3520, 3568, 3574, 3606
Zero-point energy: 184.9 kcal/mol
Entropy at 298.15 K (vibrations below 60 cm^-1 counted as 60): 486.1 J/(mol K)
Rotational constants (GHz): 0.769, 0.385, 0.286